A distorted molecule: computed positions (Å) and forces (meV/Å, ±9); atoms in the order of the SMILES, hydrogens last

**COC=C=CC(C)C**

Energy above the relaxed shape: 4623 meV

{"atoms": ["C", "O", "C", "C", "C", "C", "C", "C", "H", "H", "H", "H", "H", "H", "H", "H", "H", "H", "H", "H"],
 "positions": [[-1.967, -0.331, -1.914], [-0.841, -0.518, -2.899], [0.337, -0.233, -2.354], [0.6, 0.385, -1.153], [0.58, 0.951, 0.135], [1.116, 0.273, 1.261], [1.099, -1.196, 1.095], [-0.094, 0.764, 2.275], [-2.823, -0.43, -2.54], [-1.882, -0.9, -1.179], [-2.185, 0.918, -1.756], [1.14, -0.312, -2.96], [0.751, 2.107, -0.179], [1.977, 0.635, 1.747], [1.848, -1.692, 0.489], [1.451, -1.511, 2.145], [0.194, -1.51, 0.92], [0.326, 0.312, 3.251], [-0.006, 1.826, 2.411], [-0.918, 0.47, 2.008]],
 "forces": [[-322.0, 8762.0, -8606.0], [-2451.0, -201.0, 1495.0], [-271.0, 2589.0, 4730.0], [-1578.0, -742.0, 573.0], [2600.0, 2665.0, -8409.0], [-3612.0, 878.0, 1772.0], [5695.0, 328.0, 4080.0], [11845.0, 941.0, 4717.0], [-658.0, -1212.0, -232.0], [734.0, -4531.0, 6550.0], [1469.0, -3392.0, 466.0], [2231.0, -591.0, -2217.0], [-726.0, -2197.0, 1973.0], [1253.0, 687.0, -92.0], [-41.0, 547.0, -710.0], [-958.0, -265.0, -1211.0], [-4775.0, -2021.0, -1024.0], [-1536.0, 542.0, -968.0], [-187.0, 433.0, -227.0], [-8711.0, -3218.0, -2661.0]]}

Bond to hydrogen, length, relaxed length, force on H away from its neighbour:
C1–H9 1.065 1.086 778
C1–H10 0.933 1.092 7987
C1–H11 1.278 1.091 -3509
C3–H12 1.009 1.080 3153
C5–H13 1.210 1.087 -2713
C6–H14 1.053 1.095 1218
C7–H15 1.084 1.089 118
C7–H16 1.151 1.089 -1325
C7–H17 0.974 1.091 5273
C8–H18 1.155 1.090 -1589
C8–H19 1.074 1.090 384
C8–H20 0.915 1.090 9658